**Deprotonation enthalpies, calculated (gas phase, 298.15 K, ±0.02 eV)**

**Cc1cnc(N)[nH]1**

ion formed	atom	deprotonation enthalpy (eV)
Cc1cnc(N)[n-]1	N	15.199

**C=CC=CS**

ion formed	atom	deprotonation enthalpy (eV)
C=CC=C[S-]	S	14.684

**COC(C)COC(C)=O**

ion formed	atom	deprotonation enthalpy (eV)
[CH2-]C(=O)OCC(C)OC	C	15.982

**OCC1C=CCOO1**

ion formed	atom	deprotonation enthalpy (eV)
[O-]CC1C=CCOO1	O	15.994

**COC(=O)COO**

ion formed	atom	deprotonation enthalpy (eV)
COC(=O)CO[O-]	O	15.759

**NCc1nc(C=O)co1**

ion formed	atom	deprotonation enthalpy (eV)
[NH-]Cc1nc(C=O)co1	N	16.563

**C=CNc1ccncn1**

ion formed	atom	deprotonation enthalpy (eV)
C=C[N-]c1ccncn1	N	14.958

**CC(S)O[N+](=O)[O-]**

ion formed	atom	deprotonation enthalpy (eV)
CC([S-])O[N+](=O)[O-]	S	14.594

**CC(=O)CCC(C)O**

ion formed	atom	deprotonation enthalpy (eV)
CC(=O)[CH-]CC(C)O	C	15.326
[CH2-]C(=O)CCC(C)O	C	15.366